# Bond lengths and angles (computed, gas phase, atoms numbered as in the SMILES, hydrogens last)

## CC(=O)[C@H]1CC[C@@H](O[C@H](Cc2ccns2)OC(F)(F)F)O1

bond: length (Å)
C1-C2: 1.500
C2=O3: 1.211
C2-C4: 1.517
C4-C5: 1.527
C5-C6: 1.525
C6-C7: 1.514
C7-O8: 1.425
O8-C9: 1.378
C9-C10: 1.516
C10-C11: 1.495
C11:C12: 1.372
C12:C13: 1.416
C13:N14: 1.319
N14:S15: 1.645
C9-O16: 1.448
O16-C17: 1.339
C17-F18: 1.337
C17-F19: 1.319
C17-F20: 1.341
C7-O21: 1.405
O21-C4: 1.435
S15:C11: 1.708

angle: value (degrees)
C1-C2-O3: 123.3
C1-C2-C4: 118.3
O3-C2-C4: 118.3
C2-C4-C5: 112.1
C2-C4-O21: 112.4
C5-C4-O21: 105.5
C4-C5-C6: 100.9
C5-C6-C7: 101.5
C6-C7-O8: 107.1
C6-C7-O21: 106.5
O8-C7-O21: 110.9
C7-O8-C9: 114.7
O8-C9-C10: 108.2
O8-C9-O16: 108.2

## CO[C@H]1CS[C@@]2(C(=O)Nc3ccc(N(C)C)s3)NCN[C@@H]12

bond: length (Å)
C1-O2: 1.418
O2-C3: 1.417
C3-C4: 1.517
C4-S5: 1.826
S5-C6: 1.812
C6-C7: 1.530
C7=O8: 1.221
C7-N9: 1.349
N9-C10: 1.393
C10:C11: 1.361
C11:C12: 1.426
C12:C13: 1.369
C13-N14: 1.393
N14-C15: 1.448
N14-C16: 1.453
C13:S17: 1.743
C6-N18: 1.468
N18-C19: 1.473
C19-N20: 1.476
N20-C21: 1.457
C21-C3: 1.530
C21-C6: 1.538
S17:C10: 1.734

angle: value (degrees)
C1-O2-C3: 113.2
O2-C3-C4: 108.8
O2-C3-C21: 111.7
C4-C3-C21: 105.5
C3-C4-S5: 106.6
C4-S5-C6: 93.3
S5-C6-C7: 110.3
S5-C6-N18: 112.2
S5-C6-C21: 108.1
C7-C6-N18: 111.1
C7-C6-C21: 110.4
N18-C6-C21: 104.5
C6-C7-O8: 122.5
C6-C7-N9: 113.3

## C=CC[C@H](C)OC(=O)C[N+](=O)[O-]

bond: length (Å)
C1=C2: 1.332
C2-C3: 1.497
C3-C4: 1.524
C4-C5: 1.510
C4-O6: 1.452
O6-C7: 1.326
C7=O8: 1.201
C7-C9: 1.517
C9-N10: 1.487
N10=O11: 1.220
N10-O12: 1.220

angle: value (degrees)
C1-C2-C3: 123.5
C2-C3-C4: 112.7
C3-C4-C5: 113.0
C3-C4-O6: 107.1
C5-C4-O6: 106.6
C4-O6-C7: 117.4
O6-C7-O8: 127.1
O6-C7-C9: 112.2
O8-C7-C9: 120.7
C7-C9-N10: 112.4
C9-N10-O11: 117.0
C9-N10-O12: 117.1
O11-N10-O12: 125.9

## C[C@H]1SC[C@H]2CCCN(C#N)[C@@H]21

bond: length (Å)
C1-C2: 1.516
C2-S3: 1.831
S3-C4: 1.831
C4-C5: 1.520
C5-C6: 1.523
C6-C7: 1.529
C7-C8: 1.523
C8-N9: 1.476
N9-C10: 1.343
C10#N11: 1.163
N9-C12: 1.471
C12-C2: 1.517
C12-C5: 1.524

angle: value (degrees)
C1-C2-S3: 111.8
C1-C2-C12: 114.3
S3-C2-C12: 103.3
C2-S3-C4: 94.9
S3-C4-C5: 105.8
C4-C5-C6: 115.4
C4-C5-C12: 104.9
C6-C5-C12: 110.7
C5-C6-C7: 110.1
C6-C7-C8: 111.1
C7-C8-N9: 112.0
C8-N9-C10: 114.2
C8-N9-C12: 111.6
C10-N9-C12: 115.6

## C[C@H]1SC[C@@H]2CCCN(C#N)[C@H]21

bond: length (Å)
C1-C2: 1.522
C2-S3: 1.833
S3-C4: 1.829
C4-C5: 1.519
C5-C6: 1.520
C6-C7: 1.526
C7-C8: 1.518
C8-N9: 1.475
N9-C10: 1.343
C10#N11: 1.162
N9-C12: 1.469
C12-C2: 1.527
C12-C5: 1.522

angle: value (degrees)
C1-C2-S3: 112.1
C1-C2-C12: 115.0
S3-C2-C12: 102.6
C2-S3-C4: 95.0
S3-C4-C5: 105.9
C4-C5-C6: 115.4
C4-C5-C12: 104.5
C6-C5-C12: 111.2
C5-C6-C7: 109.3
C6-C7-C8: 111.0
C7-C8-N9: 110.2
C8-N9-C10: 113.7
C8-N9-C12: 113.1
C10-N9-C12: 114.8

## N#C[C@](N)(Cl)CBr

bond: length (Å)
N1#C2: 1.156
C2-C3: 1.472
C3-N4: 1.413
C3-Cl5: 1.836
C3-C6: 1.526
C6-Br7: 1.930

angle: value (degrees)
N1-C2-C3: 178.2
C2-C3-N4: 109.7
C2-C3-Cl5: 105.1
C2-C3-C6: 107.8
N4-C3-Cl5: 114.1
N4-C3-C6: 111.5
Cl5-C3-C6: 108.2
C3-C6-Br7: 111.9